Calculated enthalpies of isomers (isolated molecules, 298.15 K, ±0.2 kcal/mol):

C5H9N3OS2:

isomer                       relative enthalpy (kcal/mol)
N#C[C@@]1(O)C[C@@H](NN)SCS1  1.3
N#C[C@@]1(O)C[C@H](NN)SCS1   0.0

C10H15NO2:

isomer                         relative enthalpy (kcal/mol)
NC[C@@H](O)[C@@H](O)Cc1ccccc1  1.3
NC[C@@H](O)[C@H](O)Cc1ccccc1   0.0